Computed conformers (gas phase, atoms numbered as in the SMILES, hydrogens last, machine-learned potential, ±0.4 kJ/mol)

**C=C/C=C\C=C/c1ccncc1**

conformer,shape,relative energy (kJ/mol)
1,C1-C2-C3-C4 -180°; C3-C4-C5-C6 -173°; C5-C6-C7-C8 39°,0.00
2,C1-C2-C3-C4 38°; C3-C4-C5-C6 -168°; C5-C6-C7-C8 -147°,10.14
3,C1-C2-C3-C4 -173°; C3-C4-C5-C6 51°; C5-C6-C7-C8 -145°,12.15

**C=C/C=C\C=C\c1ccncc1**

conformer,shape,relative energy (kJ/mol)
1,C1-C2-C3-C4 179°; C3-C4-C5-C6 -180°; C5-C6-C7-C8 -180°,0.00
2,C1-C2-C3-C4 -42°; C3-C4-C5-C6 174°; C5-C6-C7-C8 -6°,12.16
3,C1-C2-C3-C4 175°; C3-C4-C5-C6 -40°; C5-C6-C7-C8 -14°,14.19

**C=C(Cl)CO/C=C/c1ccncc1**

conformer,shape,relative energy (kJ/mol)
1,C1-C2-C4-O5 0°; C2-C4-O5-C6 -178°; C4-O5-C6-C7 -1°; C6-C7-C8-C9 164°,0.00
2,C1-C2-C4-O5 3°; C2-C4-O5-C6 83°; C4-O5-C6-C7 -8°; C6-C7-C8-C9 159°,0.18
3,C1-C2-C4-O5 -2°; C2-C4-O5-C6 -79°; C4-O5-C6-C7 174°; C6-C7-C8-C9 13°,2.82
4,C1-C2-C4-O5 117°; C2-C4-O5-C6 176°; C4-O5-C6-C7 3°; C6-C7-C8-C9 18°,3.84
5,C1-C2-C4-O5 137°; C2-C4-O5-C6 -73°; C4-O5-C6-C7 1°; C6-C7-C8-C9 -159°,5.26